Computed electron affinities of radicals (isolated molecules, 298.15 K, ±0.6 kcal/mol)

radical,anion,electron affinity (kcal/mol)
COC1=C[N]c2cc(OC(C)=O)ccc21,COc1c[n-]c2cc(OC(C)=O)ccc12,53.5
[CH2]C(=O)Oc1ccc2c(OC)c[nH]c2c1,[CH2-]C(=O)Oc1ccc2c(OC)c[nH]c2c1,49.2
COC1=C[N]c2cc(S(C)(=O)=O)ccc21,COc1c[n-]c2cc(S(C)(=O)=O)ccc12,62.3
[CH2]S(=O)(=O)c1ccc2c(OC)c[nH]c2c1,[CH2-]S(=O)(=O)c1ccc2c(OC)c[nH]c2c1,51.7
COc1ccc2c(c1)[N]C=C2C#N,COc1ccc2c(C#N)c[n-]c2c1,71.2
COc1ccc2c(C([O])=O)c[nH]c2c1,COc1ccc2c(C(=O)[O-])c[nH]c2c1,79.0
COc1ccc2c(c1)[N]C=C2C(=O)O,COc1ccc2c(C(=O)O)c[n-]c2c1,68.6
COc1ccc2c(c1)[N]C=C2C(C)C,COc1ccc2c(C(C)C)c[n-]c2c1,51.9
COc1ccc2c(c1)[N]C=C2C,COc1ccc2c(C)c[n-]c2c1,50.5
COc1ccc2c(C[O])c[nH]c2c1,COc1ccc2c(C[O-])c[nH]c2c1,45.8
COc1ccc2c(c1)[N]C=C2CO,COc1ccc2c(CO)c[n-]c2c1,58.7
COc1ccc2c(c1)[N]C=C2Cc1ccccc1,COc1ccc2c(Cc3ccccc3)c[n-]c2c1,54.7